**Geometry (calculated, gas phase, Å, at the energy minimum)**

C[P@](CCl)[C@]1([N+](=O)[O-])[C@@H](O)C[C@@]1(N)F, C6H11ClFN2O3P

Rotational constants (GHz): 0.778, 0.498, 0.460

25
C[P@](CCl)[C@]1([N+](=O)[O-])[C@@H](O)C[C@@]1(N)F C6H11ClFN2O3P
H 1.3732 0.7694 -0.8873
F -2.5490 1.0519 -0.6685
O -2.1206 -1.6091 0.4335
H 0.8770 -2.0521 2.9041
H -1.0963 0.5812 -2.6671
N -0.7738 2.2866 0.1861
O -1.3686 -1.7317 -1.5889
C 1.7811 0.3822 1.5623
C -1.1724 1.1895 -0.6043
H -0.6066 -2.5000 2.0491
H -1.0061 3.1614 -0.2637
P 0.0437 -0.1854 1.6669
C 0.5699 0.1767 -1.3140
H 1.7989 1.4290 1.2665
H 2.3788 -0.2145 0.8748
H 0.4561 -1.4399 -2.3123
Cl 1.3084 -2.8277 0.7243
C -0.4393 -0.1273 -0.1458
O 1.1588 -0.8357 -2.0486
H 2.2052 0.3059 2.5636
N -1.3712 -1.2559 -0.4589
H -1.1997 2.2523 1.1036
H -0.1138 2.0520 -2.3795
C -0.4724 1.1173 -1.9569
C 0.3386 -1.9763 1.9609

C[Si](C)(C)N1C[C@H](N)CC[C@H]1/C=C/N=C/c1cnn[nH]1, C13H24N6Si

Rotational constants (GHz): 0.556, 0.126, 0.113

44
C[Si](C)(C)N1C[C@H](N)CC[C@H]1/C=C/N=C/c1cnn[nH]1 C13H24N6Si
N 3.8454 -5.4762 -1.8714
H -2.0505 2.1673 -1.7314
H -0.2292 3.3628 -2.8750
H -1.6217 3.7500 -0.0560
H 1.4621 1.9252 0.1456
H -1.7863 0.1629 -0.5263
N -0.5983 1.5177 0.5031
N 1.0456 -2.5011 -1.2392
H -1.2178 1.0495 -2.8031
H -1.0003 -2.0076 -0.8738
H -3.1977 0.1217 1.5007
C 0.2551 3.4453 -0.7677
H -1.1573 4.8865 -1.1304
C 1.7834 -4.7294 -1.5036
H 0.9414 2.1656 -2.3539
H -2.6169 -0.6324 2.9824
H 1.2400 0.0638 -1.1099
N -0.8390 4.3189 -0.3555
C 0.2232 -0.2831 -0.9672
H -0.2710 -4.1157 -1.1442
H -0.5847 3.0625 3.2496
N 3.0630 -6.5209 -1.8236
C -2.3235 -0.3242 1.9773
C 0.0026 -1.6015 -1.0138
C 0.7481 -3.7469 -1.2769
C -1.3615 2.2985 3.2121
C -0.8647 0.7201 -0.7009
H 1.4483 0.6857 2.8611
C -1.1046 1.6479 -1.8978
H 0.3963 -0.3693 3.7987
H 3.4759 -3.4732 -1.6755
H 0.6494 2.9954 1.2861
H 0.8857 -0.8341 2.1659
H -1.5197 1.9411 4.2314
H 0.9726 -6.7971 -1.5219
C 0.0140 2.6698 -2.0668
C 0.5941 0.0093 2.7941
H 1.1470 4.0647 -0.8863
C 0.5192 2.4484 0.3520
Si -0.9036 0.8810 2.0909
N 3.0815 -4.3988 -1.6800
H -2.2808 2.7786 2.8748
H -2.0542 -1.2258 1.4259
C 1.7895 -6.1030 -1.5994

C[Si](C)(C)N1C[C@H](N)CC[C@H]1/C=C\N=C/c1cnn[nH]1, C13H24N6Si

Rotational constants (GHz): 0.464, 0.193, 0.153

44
C[Si](C)(C)N1C[C@H](N)CC[C@H]1/C=C\N=C/c1cnn[nH]1 C13H24N6Si
C 0.3455 2.3191 -0.1161
H -0.8280 -0.0405 -0.5489
C -1.9708 -3.8842 -3.0823
C -1.4917 -3.3375 -1.9100
H -0.1613 -3.2502 1.1941
N -1.7859 -2.2738 0.2976
C 1.2477 2.4173 -1.3374
H 1.4675 -1.5250 0.8766
Si 0.0786 1.0585 2.3009
H 2.1688 -0.0455 3.0694
N 0.5472 1.0670 0.6132
H -0.3143 3.5123 2.5932
H 0.7951 -0.8878 -2.1609
H -2.9863 -3.9656 -3.4257
C 0.4731 -1.3750 0.4737
H -2.3600 1.3867 2.0265
H 1.6047 1.2761 -3.1356
H 1.3983 3.1175 2.7883
C 1.1101 -0.1225 3.3205
C 1.0864 -0.0564 -1.5157
C -2.2234 -2.7213 -0.8127
C -0.4253 -2.3513 0.6451
H -3.2930 -2.6442 -0.9853
H -2.0005 0.6138 3.5690
H 0.5609 -3.2159 -1.3691
C 0.2297 -0.0832 -0.2435
H -0.6930 2.4278 -0.4651
H -1.9758 -0.3335 2.0795
H 0.9986 0.1433 4.3743
C 0.9439 1.2589 -2.2657
H -0.0800 1.3755 -2.6319
H 0.5551 3.1578 0.5458
N -0.1518 -3.5203 -2.0129
N 0.9792 3.6815 -2.0152
H 2.2852 2.3232 -0.9899
H 0.2500 2.7393 4.0681
C 0.3825 2.7714 2.9849
H 0.8030 -1.1604 3.2088
C -1.7299 0.6382 2.5112
H 1.5046 3.7347 -2.8784
H 2.1295 -0.2101 -1.2257
N 0.1767 -4.1236 -3.1563
H 1.2791 4.4611 -1.4440
N -0.9301 -4.3531 -3.8124

COC(=O)c1ccc(NC(=O)c2ccccn2)cc1, C14H12N2O3

Rotational constants (GHz): 1.655, 0.127, 0.118

31
COC(=O)c1ccc(NC(=O)c2ccccn2)cc1 C14H12N2O3
H -0.0783 -0.1321 1.9438
N -1.0452 0.0752 -0.5765
H 6.5383 -1.2256 1.9932
C 0.2880 0.0102 -0.1651
N -3.2938 0.2456 -1.9657
C 2.0236 -0.1545 1.4882
C 6.0846 -0.3438 2.4381
O 5.3174 -0.1294 -0.0425
C -5.8072 0.1918 -0.7616
C 2.6040 -0.0028 -0.8422
H -4.2718 0.4227 -3.7633
C -4.6569 0.1015 0.0087
O 4.6949 -0.2796 2.1073
C 4.4453 -0.1709 0.7917
H -6.7824 0.1713 -0.2971
C -3.4291 0.1329 -0.6407
H -4.6783 0.0070 1.0834
C 2.9958 -0.1093 0.4923
C -5.6815 0.3089 -2.1396
C -2.1711 0.0356 0.1821
H 2.3251 -0.2364 2.5212
H 0.9587 0.1375 -2.2037
C 1.2632 0.0571 -1.1683
C 0.6723 -0.0962 1.1732
H -6.5492 0.3828 -2.7780
H 3.3636 0.0306 -1.6094
C -4.4071 0.3316 -2.6940
H 6.6016 0.5408 2.0765
H 6.1232 -0.3974 3.5198
O -2.2172 -0.0661 1.3950
H -1.2309 0.1610 -1.5666

C#CCCSCS(C)(=O)=O, C6H10O2S2

Rotational constants (GHz): 1.822, 0.601, 0.568

20
C#CCCSCS(C)(=O)=O C6H10O2S2
H 1.9870 -0.0405 -0.4337
H 2.2609 -1.4883 0.5542
H -2.1191 -0.6736 -0.3578
C -1.0247 0.3422 -2.9069
S -0.9640 1.1297 -1.3297
C 0.2451 -1.1175 3.6292
H -0.2335 -0.3986 -2.9673
H -0.8685 1.1379 -3.6314
H -1.1996 0.2746 0.8150
O 0.3496 1.6848 -1.1555
C 0.7747 -0.5213 2.7256
H 0.8274 1.0823 1.3703
H 2.3896 0.5396 1.9201
H -2.0056 -0.1051 -3.0414
C 1.4022 0.1889 1.6151
H -0.2155 -1.6419 4.4289
C -1.1544 -0.2076 -0.1623
S 0.0852 -1.4973 -0.2356
C 1.5789 -0.6612 0.3589
O -2.1157 1.9728 -1.1956

C=CCC(=O)N(C)CCF, C7H12FNO

Rotational constants (GHz): 1.819, 0.980, 0.875

22
C=CCC(=O)N(C)CCF C7H12FNO
C -0.3706 -2.1718 -1.2303
H 0.4385 -0.8716 1.5828
H 0.2421 -0.7134 -2.6708
H 1.9462 -0.0636 -0.6472
C 1.2507 0.7398 -0.8875
H 1.4940 1.1325 -1.8753
H -0.2764 2.5047 0.6215
H -1.4660 -0.6334 -2.1917
C -0.7366 1.6261 1.0795
H -1.0203 -2.2504 -0.3621
F 0.9356 -2.4220 -0.8117
H -0.6342 -2.9309 -1.9658
C 0.1293 1.1281 2.2036
H 1.3776 1.5302 -0.1584
H -1.6965 1.9465 1.4822
C 0.6200 -0.1040 2.3239
O -2.1631 0.0336 0.0250
C -1.0658 0.5774 0.0377
H 0.3412 1.8574 2.9770
H 1.2194 -0.3773 3.1797
C -0.4498 -0.7907 -1.8328
N -0.1153 0.2528 -0.8794